Bonds broken and formed, computed (gas phase, 298.15 K, bond dissociation enthalpies in kJ/mol, ±2 kJ/mol)

COC(O)(Cl)Cc1ccco1 + ammonia, N → COC(N)(O)Cc1ccco1 + hydrogen chloride, Cl: ΔH -5 kJ/mol
  broken: C-Cl in COC(O)(Cl)Cc1ccco1 363, N-H in ammonia, N 449
  formed: C-N in COC(N)(O)Cc1ccco1 386, Cl-H in hydrogen chloride, Cl 431

NCC1COC(F)C1 + water, O → OC1COC(F)C1 + methylamine, CN: ΔH 50 kJ/mol
  broken: C-C in NCC1COC(F)C1 339, O-H in water, O 496
  formed: C-O in OC1COC(F)C1 397, C-H in methylamine, CN 388